# Electron affinities of radicals, calculated (gas phase, 298.15 K, ±0.5 kcal/mol)

radical	anion	electron affinity (kcal/mol)
[NH]CC(=O)C(=O)CC1CCC1	[NH-]CC(=O)C(=O)CC1CCC1	31.2
N[CH]C(=O)C(=O)CC1CCC1	N[CH-]C(=O)C(=O)CC1CCC1	36.8
NCC(=O)C(=O)[CH]C1CCC1	NCC(=O)C(=O)[CH-]C1CCC1	54.5